Enthalpies of homolysis, computed (isolated molecules, 298.15 K, from a machine-learned potential, ±0.02 eV)

CC(C)(C)C=C(C#N)C1CC1:

| bond | radicals formed | enthalpy of homolysis (eV) |
| --- | --- | --- |
| C-C | methyl radical ([CH3]) + C[C](C)C=C(C#N)C1CC1 | 3.011 |
| C-H | CC(C)(C)C=C(C#N)[C]1CC1 + hydrogen atom ([H]) | 4.169 |
| C-C | tert-butyl radical (C[C](C)C) + [CH]=C(C#N)C1CC1 | 4.253 |
| C-H | [CH2]C(C)(C)C=C(C#N)C1CC1 + hydrogen atom ([H]) | 4.389 |
| C-C | CC(C)(C)C=[C]C#N + [CH]1CC1 | 4.483 |
| C-H | CC(C)(C)[C]=C(C#N)C1CC1 + hydrogen atom ([H]) | 4.675 |
| C-H | CC(C)(C)C=C(C#N)C1[CH]C1 + hydrogen atom ([H]) | 4.709 |
| C-C | CC(C)(C)C=[C]C1CC1 + [C]#N | 5.511 |

CC(C)C(=CC(F)(F)F)C1CC1:

| bond | radicals formed | enthalpy of homolysis (eV) |
| --- | --- | --- |
| C-C | methyl radical ([CH3]) + C[CH]C(=CC(F)(F)F)C1CC1 | 3.262 |
| C-H | C[C](C)C(=CC(F)(F)F)C1CC1 + hydrogen atom ([H]) | 3.709 |
| C-H | CC(C)C(=CC(F)(F)F)[C]1CC1 + hydrogen atom ([H]) | 4.099 |
| C-C | isopropyl radical (C[CH]C) + FC(F)(F)C=[C]C1CC1 | 4.140 |
| C-H | [CH2]C(C)C(=CC(F)(F)F)C1CC1 + hydrogen atom ([H]) | 4.410 |
| C-C | CC(C)[C]=CC(F)(F)F + [CH]1CC1 | 4.638 |
| C-H | CC(C)C(=CC(F)(F)F)C1[CH]C1 + hydrogen atom ([H]) | 4.693 |
| C-C | [CH]=C(C(C)C)C1CC1 + F[C](F)F | 4.727 |
| C-H | CC(C)C(=[C]C(F)(F)F)C1CC1 + hydrogen atom ([H]) | 4.858 |
| C-F | CC(C)C(=C[C](F)F)C1CC1 + fluorine atom ([F]) | 5.067 |

CC(C)C(=Cc1ccc(F)cc1)C1CC1:

| bond | radicals formed | enthalpy of homolysis (eV) |
| --- | --- | --- |
| C-C | methyl radical ([CH3]) + C[CH]C(=Cc1ccc(F)cc1)C1CC1 | 3.100 |
| C-H | C[C](C)C(=Cc1ccc(F)cc1)C1CC1 + hydrogen atom ([H]) | 3.557 |
| C-H | CC(C)C(=Cc1ccc(F)cc1)[C]1CC1 + hydrogen atom ([H]) | 3.996 |
| C-C | isopropyl radical (C[CH]C) + Fc1ccc(C=[C]C2CC2)cc1 | 4.021 |
| C-H | CC(C)C(=[C]c1ccc(F)cc1)C1CC1 + hydrogen atom ([H]) | 4.417 |
| C-H | [CH2]C(C)C(=Cc1ccc(F)cc1)C1CC1 + hydrogen atom ([H]) | 4.422 |
| C-C | CC(C)[C]=Cc1ccc(F)cc1 + [CH]1CC1 | 4.560 |
| C-H | CC(C)C(=Cc1ccc(F)cc1)C1[CH]C1 + hydrogen atom ([H]) | 4.703 |
| C-H | CC(C)C(=Cc1[c]cc(F)cc1)C1CC1 + hydrogen atom ([H]) | 4.899 |
| C-H | CC(C)C(=Cc1c[c]c(F)cc1)C1CC1 + hydrogen atom ([H]) | 4.984 |
| C-C | [CH]=C(C(C)C)C1CC1 + Fc1cc[c]cc1 | 5.020 |
| C-F | CC(C)C(=Cc1cc[c]cc1)C1CC1 + fluorine atom ([F]) | 5.492 |

CC=C(Cc1ccccc1)C1CC1:

| bond | radicals formed | enthalpy of homolysis (eV) |
| --- | --- | --- |
| C-H | CC=C([CH]c1ccccc1)C1CC1 + hydrogen atom ([H]) | 3.552 |
| C-C | CC=[C]C1CC1 + benzyl radical ([CH2]c1ccccc1) | 3.682 |
| C-H | [CH2]C=C(Cc1ccccc1)C1CC1 + hydrogen atom ([H]) | 3.715 |
| C-C | [CH2]C(=CC)C1CC1 + phenyl radical ([c]1ccccc1) | 3.863 |
| C-H | CC=C(Cc1ccccc1)[C]1CC1 + hydrogen atom ([H]) | 4.111 |
| C-C | methyl radical ([CH3]) + [CH]=C(Cc1ccccc1)C1CC1 | 4.378 |
| C-C | CC=[C]Cc1ccccc1 + [CH]1CC1 | 4.658 |
| C-H | C[C]=C(Cc1ccccc1)C1CC1 + hydrogen atom ([H]) | 4.671 |
| C-H | CC=C(Cc1ccccc1)C1[CH]C1 + hydrogen atom ([H]) | 4.704 |
| C-H | CC=C(Cc1c[c]ccc1)C1CC1 + hydrogen atom ([H]) | 4.873 |
| C-H | CC=C(Cc1[c]cccc1)C1CC1 + hydrogen atom ([H]) | 4.882 |
| C-H | CC=C(Cc1cc[c]cc1)C1CC1 + hydrogen atom ([H]) | 4.893 |

CCC(=CBr)C1CC1:

| bond | radicals formed | enthalpy of homolysis (eV) |
| --- | --- | --- |
| C-C | methyl radical ([CH3]) + [CH2]C(=CBr)C1CC1 | 3.274 |
| C-Br | [CH]=C(CC)C1CC1 + bromine atom ([Br]) | 3.531 |
| C-H | C[CH]C(=CBr)C1CC1 + hydrogen atom ([H]) | 3.712 |
| C-C | ethyl radical ([CH2]C) + BrC=[C]C1CC1 | 4.094 |
| C-H | CCC(=CBr)[C]1CC1 + hydrogen atom ([H]) | 4.098 |
| C-H | [CH2]CC(=CBr)C1CC1 + hydrogen atom ([H]) | 4.413 |
| C-C | CC[C]=CBr + [CH]1CC1 | 4.585 |
| C-H | CCC(=CBr)C1[CH]C1 + hydrogen atom ([H]) | 4.696 |
| C-H | CCC(=[C]Br)C1CC1 + hydrogen atom ([H]) | 4.716 |

CCC(=CC(N)=O)C1CC1:

| bond | radicals formed | enthalpy of homolysis (eV) |
| --- | --- | --- |
| C-C | methyl radical ([CH3]) + [CH2]C(=CC(N)=O)C1CC1 | 3.254 |
| C-H | C[CH]C(=CC(N)=O)C1CC1 + hydrogen atom ([H]) | 3.719 |
| C-H | CCC(=CC(N)=O)[C]1CC1 + hydrogen atom ([H]) | 4.042 |
| C-N | CCC(=C[C]=O)C1CC1 + amino radical ([NH2]) | 4.155 |
| C-C | ethyl radical ([CH2]C) + NC(=O)C=[C]C1CC1 | 4.157 |
| C-C | [CH]=C(CC)C1CC1 + N[C]=O | 4.312 |
| C-H | [CH2]CC(=CC(N)=O)C1CC1 + hydrogen atom ([H]) | 4.403 |
| C-C | CC[C]=CC(N)=O + [CH]1CC1 | 4.610 |
| C-H | CCC(=CC(N)=O)C1[CH]C1 + hydrogen atom ([H]) | 4.694 |
| C-H | CCC(=[C]C(N)=O)C1CC1 + hydrogen atom ([H]) | 4.711 |
| N-H | CCC(=CC([NH])=O)C1CC1 + hydrogen atom ([H]) | 4.793 |

CCC=C(C)C1CC1:

| bond | radicals formed | enthalpy of homolysis (eV) |
| --- | --- | --- |
| C-C | methyl radical ([CH3]) + [CH2]C=C(C)C1CC1 | 3.190 |
| C-H | C[CH]C=C(C)C1CC1 + hydrogen atom ([H]) | 3.634 |
| C-H | [CH2]C(=CCC)C1CC1 + hydrogen atom ([H]) | 3.807 |
| C-H | CCC=C(C)[C]1CC1 + hydrogen atom ([H]) | 4.116 |
| C-C | CCC=[C]C1CC1 + methyl radical ([CH3]) | 4.200 |
| C-C | ethyl radical ([CH2]C) + [CH]=C(C)C1CC1 | 4.314 |
| C-H | [CH2]CC=C(C)C1CC1 + hydrogen atom ([H]) | 4.411 |
| C-C | C[C]=CCC + [CH]1CC1 | 4.623 |
| C-H | CC[C]=C(C)C1CC1 + hydrogen atom ([H]) | 4.684 |
| C-H | CCC=C(C)C1[CH]C1 + hydrogen atom ([H]) | 4.701 |

CCC=C(N)C1CC1:

| bond | radicals formed | enthalpy of homolysis (eV) |
| --- | --- | --- |
| C-C | methyl radical ([CH3]) + [CH2]C=C(N)C1CC1 | 3.107 |
| C-H | C[CH]C=C(N)C1CC1 + hydrogen atom ([H]) | 3.557 |
| N-H | CCC=C([NH])C1CC1 + hydrogen atom ([H]) | 3.735 |
| C-H | CCC=C(N)[C]1CC1 + hydrogen atom ([H]) | 4.208 |
| C-N | CCC=[C]C1CC1 + amino radical ([NH2]) | 4.305 |
| C-H | [CH2]CC=C(N)C1CC1 + hydrogen atom ([H]) | 4.393 |
| C-C | ethyl radical ([CH2]C) + [CH]=C(N)C1CC1 | 4.394 |
| C-C | CCC=[C]N + [CH]1CC1 | 4.658 |
| C-H | CCC=C(N)C1[CH]C1 + hydrogen atom ([H]) | 4.718 |
| C-H | CC[C]=C(N)C1CC1 + hydrogen atom ([H]) | 4.811 |